# Isomers (computed, gas phase, 298.15 K)

## C11H15N5O5S (±0.014 eV)

{"isomer": "NN[C@@H]1S[C@@H](NC(=O)c2cc([N+](=O)[O-])co2)C[C@@H]1C/C=N\\O", "relative_enthalpy_ev": 0.145}
{"isomer": "NN[C@@H]1S[C@@H](NC(=O)c2cc([N+](=O)[O-])co2)C[C@H]1C/C=N/O", "relative_enthalpy_ev": 0.066}
{"isomer": "NN[C@@H]1S[C@@H](NC(=O)c2cc([N+](=O)[O-])co2)C[C@H]1C/C=N\\O", "relative_enthalpy_ev": 0.031}
{"isomer": "NN[C@@H]1S[C@H](NC(=O)c2cc([N+](=O)[O-])co2)C[C@@H]1C/C=N\\O", "relative_enthalpy_ev": 0.000}

## C13H12S (±0.01 eV)

{"isomer": "CC#C/C=C/C=C\\C=C/c1cccs1", "relative_enthalpy_ev": 0.170}
{"isomer": "CC#C/C=C/C=C/C=C\\c1cccs1", "relative_enthalpy_ev": 0.092}
{"isomer": "CC#C/C=C/C=C\\C=C\\c1cccs1", "relative_enthalpy_ev": 0.061}
{"isomer": "CC#C/C=C/C=C/C=C/c1cccs1", "relative_enthalpy_ev": 0.000}

## C6H12N2O (±0.008 eV)

{"isomer": "CC(C)CC(=O)/N=C/N", "relative_enthalpy_ev": 0.050}
{"isomer": "CC(C)CC(=O)/N=C\\N", "relative_enthalpy_ev": 0.000}

## C14H20F3NO4 (±0.04 eV)

{"isomer": "O=CCO[C@@]1(C(F)(F)F)CCCC[C@@H]2[C@H]1CCC[C@@H]2[N+](=O)[O-]", "relative_enthalpy_ev": 2.546}
{"isomer": "O=C[C@@H]1C[C@@H](OC(=O)[C@@H]2CCCCCN2)CO[C@H]1C(F)(F)F", "relative_enthalpy_ev": 0.000}

## C9H12O2S (±0.01 eV)

{"isomer": "CC(=O)/C=C/C=C\\C=C/[S@@](C)=O", "relative_enthalpy_ev": 0.186}
{"isomer": "CC(=O)/C=C/C=C/C=C\\[S@@](C)=O", "relative_enthalpy_ev": 0.086}
{"isomer": "CC(=O)/C=C/C=C\\C=C\\[S@@](C)=O", "relative_enthalpy_ev": 0.047}
{"isomer": "CC(=O)/C=C/C=C/C=C/[S@@](C)=O", "relative_enthalpy_ev": 0.000}

## C12H12N2 (±0.03 eV)

{"isomer": "CN(c1ccccc1)c1ccccn1", "relative_enthalpy_ev": 0.587}
{"isomer": "c1cnc2c3c(ccc2n1)CCCC3", "relative_enthalpy_ev": 0.000}

## C8H16N2 (±0.009 eV)

{"isomer": "C1C[C@H]2CCNC[C@H]2CN1", "relative_enthalpy_ev": 0.075}
{"isomer": "C1C[C@H]2CCNC[C@@H]2CN1", "relative_enthalpy_ev": 0.000}

## C4H5BrS (±0.007 eV)

{"isomer": "S/C=C\\C=C\\Br", "relative_enthalpy_ev": 0.042}
{"isomer": "S/C=C/C=C/Br", "relative_enthalpy_ev": 0.034}
{"isomer": "S/C=C\\C=C/Br", "relative_enthalpy_ev": 0.010}
{"isomer": "S/C=C/C=C\\Br", "relative_enthalpy_ev": 0.000}